Bond dissociation enthalpy by substituent (calculated, isolated molecules, 298.15 K, machine-learned potential, ±0.5 kcal/mol):

substituent	molecule	product	bond dissociation enthalpy (kcal/mol)
H	COC(=N)CCC#N	COC(=[N])CCC#N + [H]	98.7
tert-butyl	CC(C)(C)COC(=N)CCC#N	CC(C)(C)COC(=[N])CCC#N + [H]	98.4
acetamido	CC(=O)NCOC(=N)CCC#N	CC(=O)NCOC(=[N])CCC#N + [H]	99.3
ethynyl	C#CCOC(=N)CCC#N	C#CCOC(=[N])CCC#N + [H]	99.1
2-hydroxyethyl	N#CCCC(=N)OCCCO	[N]=C(CCC#N)OCCCO + [H]	98.2

substituent	molecule	product	bond dissociation enthalpy (kcal/mol)
dimethylphosphino	CP(C)CC=N	CP(C)CC=[N] + [H]	89.9
ethynyl	C#CCC=N	C#CCC=[N] + [H]	91.3
methoxy	COCC=N	COCC=[N] + [H]	90.7
trifluoromethoxy	N=CCOC(F)(F)F	[N]=CCOC(F)(F)F + [H]	91.9
cyclobutyl	N=CCC1CCC1	[N]=CCC1CCC1 + [H]	89.6

substituent	molecule	product	bond dissociation enthalpy (kcal/mol)
hydroxymethyl	COCNC(=O)c1cccc(CO)c1	[CH2]OC + [NH]C(=O)c1cccc(CO)c1	94.7
acetamido	COCNC(=O)c1cccc(NC(C)=O)c1	[CH2]OC + CC(=O)Nc1cccc(C([NH])=O)c1	95.2
amino	COCNC(=O)c1cccc(N)c1	[CH2]OC + [NH]C(=O)c1cccc(N)c1	94.8
trifluoromethyl	COCNC(=O)c1cccc(C(F)(F)F)c1	[CH2]OC + [NH]C(=O)c1cccc(C(F)(F)F)c1	95.0
methoxycarbonyl	COCNC(=O)c1cccc(C(=O)OC)c1	[CH2]OC + COC(=O)c1cccc(C([NH])=O)c1	95.2